**Computed bond lengths and angles (isolated molecules, atoms numbered as in the SMILES, hydrogens last)**

**CO[C@H]1C[C@@H](OC(C)=O)CO1**

bond,length (Å)
C1-O2,1.416
O2-C3,1.399
C3-C4,1.517
C4-C5,1.525
C5-O6,1.438
O6-C7,1.344
C7-C8,1.498
C7=O9,1.206
C5-C10,1.536
C10-O11,1.427
O11-C3,1.406

angle,value (degrees)
C1-O2-C3,112.3
O2-C3-C4,107.9
O2-C3-O11,112.5
C4-C3-O11,104.6
C3-C4-C5,103.3
C4-C5-O6,108.4
C4-C5-C10,104.1
O6-C5-C10,111.8
C5-O6-C7,114.5
O6-C7-C8,111.2
O6-C7-O9,123.2
C8-C7-O9,125.6
C5-C10-O11,106.2
C10-O11-C3,107.2

**CO[C@H]1CCOC1**

bond,length (Å)
C1-O2,1.409
O2-C3,1.417
C3-C4,1.519
C4-C5,1.519
C5-O6,1.427
O6-C7,1.426
C7-C3,1.528

angle,value (degrees)
C1-O2-C3,112.9
O2-C3-C4,107.2
O2-C3-C7,112.2
C4-C3-C7,101.8
C3-C4-C5,101.1
C4-C5-O6,104.9
C5-O6-C7,109.2
O6-C7-C3,107.0

**CO[C@H]1CO[C@H](C(C)(C)C)C1**

bond,length (Å)
C1-O2,1.409
O2-C3,1.416
C3-C4,1.536
C4-O5,1.418
O5-C6,1.425
C6-C7,1.527
C7-C8,1.527
C7-C9,1.528
C7-C10,1.527
C6-C11,1.525
C11-C3,1.533

angle,value (degrees)
C1-O2-C3,112.6
O2-C3-C4,107.5
O2-C3-C11,113.0
C4-C3-C11,103.2
C3-C4-O5,107.2
C4-O5-C6,106.5
O5-C6-C7,109.8
O5-C6-C11,103.2
C7-C6-C11,118.1
C6-C7-C8,108.4
C6-C7-C9,108.3
C6-C7-C10,111.7
C8-C7-C9,109.4
C8-C7-C10,109.9